Computed conformers (gas phase, atoms numbered as in the SMILES, hydrogens last, from a machine-learned potential, ±0.004 eV)

CS(=O)(=O)N[C@@H](C(=O)O)c1ccc(F)cc1

conformer: shape | relative energy (eV)
1: C1-S2-N5-C6 95°; S2-N5-C6-C7 154°; N5-C6-C7-O8 -2°; C6-C7-O9-H22 179°; N5-C6-C10-C11 122° | 0.000
2: C1-S2-N5-C6 -113°; S2-N5-C6-C7 68°; N5-C6-C7-O8 23°; C6-C7-O9-H22 -178°; N5-C6-C10-C11 127° | 0.030
3: C1-S2-N5-C6 -70°; S2-N5-C6-C7 89°; N5-C6-C7-O8 20°; C6-C7-O9-H22 -177°; N5-C6-C10-C11 101° | 0.077
4: C1-S2-N5-C6 101°; S2-N5-C6-C7 77°; N5-C6-C7-O8 28°; C6-C7-O9-H22 -178°; N5-C6-C10-C11 111° | 0.098
5: C1-S2-N5-C6 96°; S2-N5-C6-C7 161°; N5-C6-C7-O8 149°; C6-C7-O9-H22 -177°; N5-C6-C10-C11 114° | 0.107

CS(=O)(=O)N[C@@H](C(=O)O)c1ccc([N+](=O)[O-])cc1

1: C1-S2-N5-C6 98°; S2-N5-C6-C7 154°; N5-C6-C7-O8 -4°; C6-C7-O9-H24 179°; N5-C6-C10-C11 120° | 0.000
2: C1-S2-N5-C6 -114°; S2-N5-C6-C7 68°; N5-C6-C7-O8 23°; C6-C7-O9-H24 -177°; N5-C6-C10-C11 -56° | 0.038
3: C1-S2-N5-C6 -71°; S2-N5-C6-C7 93°; N5-C6-C7-O8 16°; C6-C7-O9-H24 -178°; N5-C6-C10-C11 -95° | 0.077
4: C1-S2-N5-C6 101°; S2-N5-C6-C7 78°; N5-C6-C7-O8 28°; C6-C7-O9-H24 -178°; N5-C6-C10-C11 112° | 0.098
5: C1-S2-N5-C6 -132°; S2-N5-C6-C7 175°; N5-C6-C7-O8 29°; C6-C7-O9-H24 -176°; N5-C6-C10-C11 115° | 0.102

C[S@@](=O)[C@H](NC(F)F)C(=O)O

1: C1-S2-C4-N5 66°; S2-C4-N5-C6 103°; C4-N5-C6-F7 -65°; S2-C4-C9-O10 136°; C4-C9-O11-H18 13°; hydrogen bond N5-H···O10 2.12 Å; hydrogen bond O11-H···O3 1.67 Å | 0.000
2: C1-S2-C4-N5 -58°; S2-C4-N5-C6 138°; C4-N5-C6-F7 49°; S2-C4-C9-O10 112°; C4-C9-O11-H18 177° | 0.111
3: C1-S2-C4-N5 86°; S2-C4-N5-C6 -72°; C4-N5-C6-F7 -169°; S2-C4-C9-O10 131°; C4-C9-O11-H18 11°; hydrogen bond O11-H···O3 1.73 Å | 0.139
4: C1-S2-C4-N5 57°; S2-C4-N5-C6 136°; C4-N5-C6-F7 63°; S2-C4-C9-O10 91°; C4-C9-O11-H18 175° | 0.176

C[S@@](=O)[C@@H](NS)C(=O)O

1: C1-S2-C4-N5 -173°; S2-C4-N5-S6 -71°; C4-N5-S6-H15 68°; S2-C4-C7-O8 130°; C4-C7-O9-H16 17°; hydrogen bond O9-H···O3 1.73 Å | 0.000
2: C1-S2-C4-N5 -76°; S2-C4-N5-S6 -147°; C4-N5-S6-H15 62°; S2-C4-C7-O8 67°; C4-C7-O9-H16 -3°; hydrogen bond N5-H···O3 2.04 Å | 0.024
3: C1-S2-C4-N5 -58°; S2-C4-N5-S6 -78°; C4-N5-S6-H15 67°; S2-C4-C7-O8 -101°; C4-C7-O9-H16 -177° | 0.083
4: C1-S2-C4-N5 175°; S2-C4-N5-S6 -66°; C4-N5-S6-H15 -114°; S2-C4-C7-O8 82°; C4-C7-O9-H16 176° | 0.105
5: C1-S2-C4-N5 -47°; S2-C4-N5-S6 -148°; C4-N5-S6-H15 -65°; S2-C4-C7-O8 -104°; C4-C7-O9-H16 -177° | 0.129

C[S@@](=O)[C@H](NS)C(=O)O

1: C1-S2-C4-N5 68°; S2-C4-N5-S6 97°; C4-N5-S6-H15 -109°; S2-C4-C7-O8 134°; C4-C7-O9-H16 12°; hydrogen bond N5-H···O8 2.14 Å; hydrogen bond O9-H···O3 1.70 Å | 0.000
2: C1-S2-C4-N5 -156°; S2-C4-N5-S6 159°; C4-N5-S6-H15 -62°; S2-C4-C7-O8 -79°; C4-C7-O9-H16 4°; hydrogen bond N5-H···O3 2.16 Å | 0.168
3: C1-S2-C4-N5 -65°; S2-C4-N5-S6 171°; C4-N5-S6-H15 67°; S2-C4-C7-O8 -73°; C4-C7-O9-H16 -177° | 0.186
4: C1-S2-C4-N5 -145°; S2-C4-N5-S6 84°; C4-N5-S6-H15 -67°; S2-C4-C7-O8 -75°; C4-C7-O9-H16 -176° | 0.205
5: C1-S2-C4-N5 63°; S2-C4-N5-S6 67°; C4-N5-S6-H15 -69°; S2-C4-C7-O8 90°; C4-C7-O9-H16 175° | 0.258

C[S@@](=O)[C@@H](N[Si](C)(C)C)C(=O)O

1: C1-S2-C4-N5 67°; S2-C4-N5-Si6 -137°; C4-N5-Si6-C7 71°; S2-C4-C10-O11 -132°; C4-C10-O12-H27 -14°; hydrogen bond O12-H···O3 1.75 Å | 0.000
2: C1-S2-C4-N5 -55°; S2-C4-N5-Si6 -77°; C4-N5-Si6-C7 -21°; S2-C4-C10-O11 -107°; C4-C10-O12-H27 -177° | 0.011
3: C1-S2-C4-N5 -82°; S2-C4-N5-Si6 -138°; C4-N5-Si6-C7 61°; S2-C4-C10-O11 68°; C4-C10-O12-H27 -3°; hydrogen bond N5-H···O3 2.02 Å | 0.068